Computed conformers of COC(=O)C/C(O)=C\C=O (isolated molecules, atoms numbered as in the SMILES, hydrogens last, ±0.4 kJ/mol)

conformer: shape | energy above the lowest (kJ/mol)
- 1: C1-O2-C3-O4 0°; O2-C3-C5-C6 180°; C3-C5-C6-O7 0°; C5-C6-O7-H16 0°; C6-C8-C9-O10 0°; hydrogen bond O7-H···O4 1.71 Å | 0.0
- 2: C1-O2-C3-O4 1°; O2-C3-C5-C6 -156°; C3-C5-C6-O7 -26°; C5-C6-O7-H16 11°; C6-C8-C9-O10 6°; hydrogen bond O7-H···O4 1.74 Å | 0.2
- 3: C1-O2-C3-O4 1°; O2-C3-C5-C6 -140°; C3-C5-C6-O7 -45°; C5-C6-O7-H16 19°; C6-C8-C9-O10 180°; hydrogen bond O7-H···O4 1.83 Å | 6.4
- 4: C1-O2-C3-O4 -2°; O2-C3-C5-C6 -165°; C3-C5-C6-O7 -108°; C5-C6-O7-H16 177°; C6-C8-C9-O10 -3° | 13.7